Computed bond lengths and angles (gas phase, atoms numbered as in the SMILES, hydrogens last):

CS[C@H]1OC[C@@H](C)C[C@]1(C(N)=O)[C@H](COc1cocc1N)C(C)=O:

| bond | length (Å) |
| --- | --- |
| C1-S2 | 1.801 |
| S2-C3 | 1.806 |
| C3-O4 | 1.417 |
| O4-C5 | 1.429 |
| C5-C6 | 1.522 |
| C6-C7 | 1.526 |
| C6-C8 | 1.537 |
| C8-C9 | 1.544 |
| C9-C10 | 1.543 |
| C10-N11 | 1.352 |
| C10=O12 | 1.222 |
| C9-C13 | 1.557 |
| C13-C14 | 1.532 |
| C14-O15 | 1.422 |
| O15-C16 | 1.353 |
| C16:C17 | 1.359 |
| C17:O18 | 1.362 |
| O18:C19 | 1.368 |
| C19:C20 | 1.357 |
| C20-N21 | 1.398 |
| C13-C22 | 1.530 |
| C22-C23 | 1.505 |
| C22=O24 | 1.211 |
| C9-C3 | 1.540 |
| C20:C16 | 1.431 |
| C1-H25 | 1.087 |
| C1-H26 | 1.087 |
| C1-H27 | 1.088 |
| C3-H28 | 1.091 |
| C5-H29 | 1.096 |
| C5-H30 | 1.089 |
| C6-H31 | 1.094 |
| C7-H32 | 1.089 |
| C7-H33 | 1.090 |
| C7-H34 | 1.088 |
| C8-H35 | 1.089 |
| C8-H36 | 1.090 |
| N11-H37 | 1.005 |
| N11-H38 | 1.005 |
| C13-H39 | 1.094 |
| C14-H40 | 1.094 |
| C14-H41 | 1.089 |
| C17-H42 | 1.073 |
| C19-H43 | 1.073 |
| N21-H44 | 1.009 |
| N21-H45 | 1.007 |
| C23-H46 | 1.091 |
| C23-H47 | 1.085 |
| C23-H48 | 1.090 |

| angle | value (degrees) |
| --- | --- |
| C1-S2-C3 | 97.1 |
| S2-C3-O4 | 109.7 |
| S2-C3-C9 | 115.2 |
| O4-C3-C9 | 110.7 |
| C3-O4-C5 | 109.4 |
| O4-C5-C6 | 111.3 |
| C5-C6-C7 | 110.8 |
| C5-C6-C8 | 109.8 |
| C7-C6-C8 | 114.3 |
| C6-C8-C9 | 113.4 |
| C8-C9-C10 | 108.4 |
| C8-C9-C13 | 112.7 |
| C8-C9-C3 | 105.4 |
| C10-C9-C13 | 105.2 |

CS[C@H]1OCC[C@H](C(=O)N[C@H]2Cc3ccccc3N2)CO1:

| bond | length (Å) |
| --- | --- |
| C1-S2 | 1.802 |
| S2-C3 | 1.813 |
| C3-O4 | 1.387 |
| O4-C5 | 1.434 |
| C5-C6 | 1.517 |
| C6-C7 | 1.533 |
| C7-C8 | 1.527 |
| C8=O9 | 1.223 |
| C8-N10 | 1.357 |
| N10-C11 | 1.439 |
| C11-C12 | 1.533 |
| C12-C13 | 1.505 |
| C13:C14 | 1.382 |
| C14:C15 | 1.397 |
| C15:C16 | 1.391 |
| C16:C17 | 1.395 |
| C17:C18 | 1.388 |
| C18-N19 | 1.400 |
| C7-C20 | 1.525 |
| C20-O21 | 1.434 |
| O21-C3 | 1.400 |
| N19-C11 | 1.470 |
| C18:C13 | 1.397 |
| C1-H22 | 1.088 |
| C1-H23 | 1.085 |
| C1-H24 | 1.087 |
| C3-H25 | 1.094 |
| C5-H26 | 1.088 |
| C5-H27 | 1.094 |
| C6-H28 | 1.091 |
| C6-H29 | 1.090 |
| C7-H30 | 1.093 |
| N10-H31 | 1.010 |
| C11-H32 | 1.092 |
| C12-H33 | 1.095 |
| C12-H34 | 1.087 |
| C14-H35 | 1.082 |
| C15-H36 | 1.080 |
| C16-H37 | 1.081 |
| C17-H38 | 1.081 |
| N19-H39 | 1.009 |
| C20-H40 | 1.088 |
| C20-H41 | 1.090 |

| angle | value (degrees) |
| --- | --- |
| C1-S2-C3 | 98.5 |
| S2-C3-O4 | 108.4 |
| S2-C3-O21 | 108.7 |
| O4-C3-O21 | 113.5 |
| C3-O4-C5 | 114.2 |
| O4-C5-C6 | 109.3 |
| C5-C6-C7 | 113.6 |
| C6-C7-C8 | 108.9 |
| C6-C7-C20 | 113.0 |
| C8-C7-C20 | 115.7 |
| C7-C8-O9 | 120.0 |
| C7-C8-N10 | 118.1 |
| O9-C8-N10 | 121.9 |
| C8-N10-C11 | 118.5 |